# Acidities (calculated, isolated molecules, 298.15 K, ±0.5 kcal/mol)

## O=C(Nc1ccccn1)c1nccs1

ion formed: atom; deprotonation enthalpy (kcal/mol)
O=C([N-]c1ccccn1)c1nccs1: N; 345.7

## CCc1coc(C(C)=O)n1

[CH2-]C(=O)c1nc(CC)co1: C; 359.6

## C[Si](C)(C)NC(=O)NCO

C[Si](C)(C)[N-]C(=O)NCO: N; 349.4
C[Si](C)(C)NC(=O)[N-]CO: N; 351.3
C[Si](C)(C)NC(=O)NC[O-]: O; 353.7